Calculated conformers (isolated molecules, atoms numbered as in the SMILES, hydrogens last, ±0.1 kcal/mol)

**c1ccc(O[C@H]2C=C[C@H](C3CCC3)C=C2)cc1**

| conformer | shape | energy above the lowest (kcal/mol) |
| --- | --- | --- |
| 1 | C3-C4-O5-C6 3°; C4-O5-C6-C7 158°; C8-C9-C10-C11 170° | 0.00 |
| 2 | C3-C4-O5-C6 2°; C4-O5-C6-C7 77°; C8-C9-C10-C11 51° | 0.59 |
| 3 | C3-C4-O5-C6 3°; C4-O5-C6-C7 76°; C8-C9-C10-C11 -177° | 0.60 |
| 4 | C3-C4-O5-C6 169°; C4-O5-C6-C7 -58°; C8-C9-C10-C11 64° | 1.04 |

**C1=CC([C@@H]2CO2)C=CC1**

| conformer | shape | energy above the lowest (kcal/mol) |
| --- | --- | --- |
| 1 | C2-C3-C4-C5 -92° | 0.00 |
| 2 | C2-C3-C4-C5 29° | 0.41 |
| 3 | C2-C3-C4-C5 15° | 1.75 |

**c1csc([C@H]2C=C[C@@H]([C@@H]3CO3)C=C2)c1**

| conformer | shape | energy above the lowest (kcal/mol) |
| --- | --- | --- |
| 1 | S3-C4-C5-C6 -64°; C7-C8-C9-C10 28° | 0.00 |
| 2 | S3-C4-C5-C6 -60°; C7-C8-C9-C10 -92° | 0.02 |
| 3 | S3-C4-C5-C6 90°; C7-C8-C9-C10 29° | 0.73 |
| 4 | S3-C4-C5-C6 118°; C7-C8-C9-C10 -93° | 0.75 |
| 5 | S3-C4-C5-C6 111°; C7-C8-C9-C10 142° | 1.17 |

**c1ccc(C[C@H]2C=C[C@H](c3ccco3)C=C2)cc1**

| conformer | shape | energy above the lowest (kcal/mol) |
| --- | --- | --- |
| 1 | C3-C4-C5-C6 100°; C4-C5-C6-C7 173°; C8-C9-C10-C11 -108° | 0.00 |
| 2 | C3-C4-C5-C6 -89°; C4-C5-C6-C7 -62°; C8-C9-C10-C11 -20° | 0.20 |
| 3 | C3-C4-C5-C6 77°; C4-C5-C6-C7 62°; C8-C9-C10-C11 118° | 0.37 |
| 4 | C3-C4-C5-C6 89°; C4-C5-C6-C7 -63°; C8-C9-C10-C11 117° | 0.56 |

**c1ccc([C@H]2C=C[C@@H](c3ccco3)C=C2)cc1**

| conformer | shape | energy above the lowest (kcal/mol) |
| --- | --- | --- |
| 1 | C3-C4-C5-C6 126°; C7-C8-C9-C10 106° | 0.00 |
| 2 | C3-C4-C5-C6 118°; C7-C8-C9-C10 -117° | 0.06 |

**c1ccc([C@H]2C=C[C@@H](c3cccs3)C=C2)cc1**

| conformer | shape | energy above the lowest (kcal/mol) |
| --- | --- | --- |
| 1 | C3-C4-C5-C6 118°; C7-C8-C9-C10 -117° | 0.00 |
| 2 | C3-C4-C5-C6 -47°; C7-C8-C9-C10 95° | 0.44 |